Computed isomers (isolated molecules, 298.15 K)

C14H22F3NO2S (±1.3 kJ/mol):

isomer: enthalpy above the lowest of these (kJ/mol)
CC(C)(C)[C@@H]1NC[C@H]2[C@@H]3S[C@@H]3C[C@H](OC(F)(F)F)[C@H]2[C@H]1O: 0
CC(C)(C)[C@@H]1NC[C@@H]2[C@H]3S[C@H]3C[C@@H](OC(F)(F)F)[C@@H]2[C@H]1O: 7
CC(C)(C)[C@@H]1NC[C@@H]2[C@H]3S[C@H]3C[C@@H](OC(F)(F)F)[C@H]2[C@H]1O: 13

C6H8F3NO2 (±0.9 kJ/mol):

N[C@@H]1CC[C@@H](OC(F)(F)F)C1=O: 0
N[C@@H]1CC[C@H](OC(F)(F)F)C1=O: 4

C11H9NO2 (±1 kJ/mol):

N#Cc1ccc(/C=C/[C@@H](O)C=O)cc1: 0
N#Cc1ccc(/C=C\[C@@H](O)C=O)cc1: 9

C15H12ClN (±3 kJ/mol):

Clc1cccc2cc(Cc3ccccc3)[nH]c12: 0
Clc1ccc2c(Cc3ccccc3)c[nH]c2c1: 11
Clc1cc2cccc(Cc3ccccc3)c2[nH]1: 11
Clc1c[nH]c2cc(Cc3ccccc3)ccc12: 22
N#Cc1ccc(Cc2cccc(CCl)c2)cc1: 42